Electron affinities of radicals (computed, isolated molecules, 298.15 K, machine-learned potential, ±0.5 kcal/mol)

| radical | anion | electron affinity (kcal/mol) |
| --- | --- | --- |
| O=C(OO)[C]1CCCO1 | O=C(OO)[C-]1CCCO1 | 34.1 |
| [O]c1cnoc1 | [O-]c1cnoc1 | 52.1 |
| [O]OC(=O)C1CCCO1 | O=C(O[O-])C1CCCO1 | 60.5 |